# Bonds broken and formed, computed (isolated molecules, 298.15 K, bond dissociation enthalpies in kJ/mol, machine-learned potential, ±2 kJ/mol)

CCC=C(C)C1CC1 + hydrogen fluoride, F → CCC=C(C)F + cyclopropane, C1CC1: ΔH 39.9 kJ/mol
  broken: C-C in CCC=C(C)C1CC1 446.0, F-H in hydrogen fluoride, F 570.3
  formed: C-F in CCC=C(C)F 521.7, C-H in cyclopropane, C1CC1 454.7